Bond strengths, computed (gas phase, 298.15 K, from a machine-learned potential, ±0.6 kcal/mol)

CS(=O)(=O)CC=CC(=O)CC(N)=O

bond  radicals formed                       bond dissociation enthalpy (kcal/mol)
N-H   CS(=O)(=O)CC=CC(=O)CC([NH])=O + [H]   114.6
C-H   CS(=O)(=O)CC=[C]C(=O)CC(N)=O + [H]    109.7
C-H   CS(=O)(=O)C[C]=CC(=O)CC(N)=O + [H]    108.7
C-C   [CH2]S(C)(=O)=O + [CH]=CC(=O)CC(N)=O  104.9
C-H   [CH2]S(=O)(=O)CC=CC(=O)CC(N)=O + [H]  104.4
C-N   CS(=O)(=O)CC=CC(=O)C[C]=O + [NH2]     101.2
C-C   [CH]=CCS(C)(=O)=O + NC(=O)C[C]=O      98.2
C-H   CS(=O)(=O)CC=CC(=O)[CH]C(N)=O + [H]   93.3
C-H   CS(=O)(=O)[CH]C=CC(=O)CC(N)=O + [H]   87.8
C-C   CS(=O)(=O)CC=C[C]=O + [CH2]C(N)=O     82.6
C-C   [CH2]C(=O)C=CCS(C)(=O)=O + N[C]=O     82.3
C-S   [CH3] + NC(=O)CC(=O)C=CC[S](=O)=O     73.9
C-S   C[S](=O)=O + [CH2]C=CC(=O)CC(N)=O     55.4

CS(=O)(=O)CC=CC(=O)CCN

bond  radicals formed                    bond dissociation enthalpy (kcal/mol)
C-H   CS(=O)(=O)CC=[C]C(=O)CCN + [H]     109.3
C-H   CS(=O)(=O)C[C]=CC(=O)CCN + [H]     108.9
C-H   [CH2]S(=O)(=O)CC=CC(=O)CCN + [H]   104.4
C-C   [CH2]S(C)(=O)=O + [CH]=CC(=O)CCN   104.2
N-H   CS(=O)(=O)CC=CC(=O)CC[NH] + [H]    101.1
C-C   [CH]=CCS(C)(=O)=O + NCC[C]=O       96.8
C-H   CS(=O)(=O)CC=CC(=O)[CH]CN + [H]    93.6
C-H   CS(=O)(=O)CC=CC(=O)C[CH]N + [H]    91.9
C-H   CS(=O)(=O)[CH]C=CC(=O)CCN + [H]    88.1
C-N   [CH2]CC(=O)C=CCS(C)(=O)=O + [NH2]  86.7
C-C   CS(=O)(=O)CC=C[C]=O + [CH2]CN      86.4
C-C   [CH2]C(=O)C=CCS(C)(=O)=O + [CH2]N  77.7
C-S   [CH3] + NCCC(=O)C=CC[S](=O)=O      73.3
C-S   C[S](=O)=O + [CH2]C=CC(=O)CCN      55.1

CS(=O)(=O)CC=CC(=O)CCl

bond  radicals formed                   bond dissociation enthalpy (kcal/mol)
C-H   CS(=O)(=O)C[C]=CC(=O)CCl + [H]    109.0
C-H   CS(=O)(=O)CC=[C]C(=O)CCl + [H]    108.6
C-C   [CH2]S(C)(=O)=O + [CH]=CC(=O)CCl  104.6
C-H   [CH2]S(=O)(=O)CC=CC(=O)CCl + [H]  104.3
C-C   [CH]=CCS(C)(=O)=O + O=[C]CCl      95.6
C-H   CS(=O)(=O)CC=CC(=O)[CH]Cl + [H]   89.0
C-H   CS(=O)(=O)[CH]C=CC(=O)CCl + [H]   85.8
C-C   CS(=O)(=O)CC=C[C]=O + [CH2]Cl     79.8
C-Cl  [CH2]C(=O)C=CCS(C)(=O)=O + [Cl]   74.8
C-S   [CH3] + O=C(C=CC[S](=O)=O)CCl     73.1
C-S   C[S](=O)=O + [CH2]C=CC(=O)CCl     53.5

CS(=O)(=O)CC=CC(=O)CF

bond  radicals formed                  bond dissociation enthalpy (kcal/mol)
C-H   CS(=O)(=O)C[C]=CC(=O)CF + [H]    109.1
C-H   CS(=O)(=O)CC=[C]C(=O)CF + [H]    109.0
C-C   [CH2]S(C)(=O)=O + [CH]=CC(=O)CF  105.1
C-H   [CH2]S(=O)(=O)CC=CC(=O)CF + [H]  104.3
C-F   [CH2]C(=O)C=CCS(C)(=O)=O + [F]   102.9
C-C   [CH]=CCS(C)(=O)=O + O=[C]CF      96.9
C-H   CS(=O)(=O)CC=CC(=O)[CH]F + [H]   90.1
C-H   CS(=O)(=O)[CH]C=CC(=O)CF + [H]   88.1
C-C   CS(=O)(=O)CC=C[C]=O + [CH2]F     83.1
C-S   [CH3] + O=C(C=CC[S](=O)=O)CF     73.0
C-S   C[S](=O)=O + [CH2]C=CC(=O)CF     53.1

CS(=O)(=O)CC=CC(=O)CO

bond  radicals formed                  bond dissociation enthalpy (kcal/mol)
C-H   CS(=O)(=O)CC=[C]C(=O)CO + [H]    109.4
C-H   CS(=O)(=O)C[C]=CC(=O)CO + [H]    109.3
O-H   CS(=O)(=O)CC=CC(=O)C[O] + [H]    108.9
C-H   [CH2]S(=O)(=O)CC=CC(=O)CO + [H]  104.4
C-C   [CH2]S(C)(=O)=O + [CH]=CC(=O)CO  104.1
C-C   [CH]=CCS(C)(=O)=O + O=[C]CO      98.7
C-O   [CH2]C(=O)C=CCS(C)(=O)=O + [OH]  89.2
C-H   CS(=O)(=O)[CH]C=CC(=O)CO + [H]   86.5
C-C   CS(=O)(=O)CC=C[C]=O + [CH2]O     82.9
C-H   CS(=O)(=O)CC=CC(=O)[CH]O + [H]   78.7
C-S   [CH3] + O=C(C=CC[S](=O)=O)CO     73.4
C-S   C[S](=O)=O + [CH2]C=CC(=O)CO     53.8

CS(=O)(=O)CC=CC(=O)CS(C)(=O)=O

bond  radicals formed                           bond dissociation enthalpy (kcal/mol)
C-H   CS(=O)(=O)C[C]=CC(=O)CS(C)(=O)=O + [H]    109.3
C-H   CS(=O)(=O)CC=[C]C(=O)CS(C)(=O)=O + [H]    109.2
C-C   [CH2]S(C)(=O)=O + [CH]=CC(=O)CS(C)(=O)=O  105.1
C-H   [CH2]S(=O)(=O)CC(=O)C=CCS(C)(=O)=O + [H]  104.7
C-H   [CH2]S(=O)(=O)CC=CC(=O)CS(C)(=O)=O + [H]  104.2
C-C   [CH]=CCS(C)(=O)=O + CS(=O)(=O)C[C]=O      99.7
C-H   CS(=O)(=O)[CH]C(=O)C=CCS(C)(=O)=O + [H]   99.3
C-C   CS(=O)(=O)CC=C[C]=O + [CH2]S(C)(=O)=O     86.7
C-H   CS(=O)(=O)[CH]C=CC(=O)CS(C)(=O)=O + [H]   86.6
C-S   CS(=O)(=O)CC=CC(=O)C[S](=O)=O + [CH3]     74.0
C-S   [CH3] + CS(=O)(=O)CC(=O)C=CC[S](=O)=O     73.8
C-S   [CH2]C(=O)C=CCS(C)(=O)=O + C[S](=O)=O     64.8
C-S   C[S](=O)=O + [CH2]C=CC(=O)CS(C)(=O)=O     54.3

CS(=O)(=O)CC=CC(=O)C[N+](=O)[O-]

bond  radicals formed                             bond dissociation enthalpy (kcal/mol)
C-H   CS(=O)(=O)C[C]=CC(=O)C[N+](=O)[O-] + [H]    109.7
C-H   CS(=O)(=O)CC=[C]C(=O)C[N+](=O)[O-] + [H]    107.7
C-H   [CH2]S(=O)(=O)CC=CC(=O)C[N+](=O)[O-] + [H]  104.8
C-C   [CH2]S(C)(=O)=O + [CH]=CC(=O)C[N+](=O)[O-]  103.7
C-C   [CH]=CCS(C)(=O)=O + O=[C]C[N+](=O)[O-]      97.1
C-H   CS(=O)(=O)CC=CC(=O)[CH][N+](=O)[O-] + [H]   96.4
C-H   CS(=O)(=O)[CH]C=CC(=O)C[N+](=O)[O-] + [H]   87.2
C-C   CS(=O)(=O)CC=C[C]=O + [CH2][N+](=O)[O-]     79.8
C-S   [CH3] + O=C(C=CC[S](=O)=O)C[N+](=O)[O-]     73.3
C-S   C[S](=O)=O + [CH2]C=CC(=O)C[N+](=O)[O-]     52.8
C-N   [CH2]C(=O)C=CCS(C)(=O)=O + O=[N+][O-]       49.8

CS(=O)(=O)CC=CC(=O)Cc1ccccc1

bond  radicals formed                         bond dissociation enthalpy (kcal/mol)
C-H   CS(=O)(=O)CC=CC(=O)Cc1cc[c]cc1 + [H]    113.0
C-H   CS(=O)(=O)CC=CC(=O)Cc1[c]cccc1 + [H]    112.9
C-H   CS(=O)(=O)CC=CC(=O)Cc1c[c]ccc1 + [H]    112.7
C-H   CS(=O)(=O)CC=[C]C(=O)Cc1ccccc1 + [H]    109.8
C-H   CS(=O)(=O)C[C]=CC(=O)Cc1ccccc1 + [H]    108.9
C-C   [CH2]S(C)(=O)=O + [CH]=CC(=O)Cc1ccccc1  106.6
C-H   [CH2]S(=O)(=O)CC=CC(=O)Cc1ccccc1 + [H]  104.9
C-C   [CH]=CCS(C)(=O)=O + O=[C]Cc1ccccc1      98.7
C-C   [CH2]C(=O)C=CCS(C)(=O)=O + [c]1ccccc1   98.3
C-H   CS(=O)(=O)CC=CC(=O)[CH]c1ccccc1 + [H]   89.3
C-H   CS(=O)(=O)[CH]C=CC(=O)Cc1ccccc1 + [H]   88.1
C-S   [CH3] + O=C(C=CC[S](=O)=O)Cc1ccccc1     74.6
C-C   CS(=O)(=O)CC=C[C]=O + [CH2]c1ccccc1     74.3
C-S   C[S](=O)=O + [CH2]C=CC(=O)Cc1ccccc1     56.4